## Bond dissociation enthalpies, computed (isolated molecules, 298.15 K, ±0.016 eV)

### CCCF

bond: radicals formed | bond dissociation enthalpy (eV)
C-C: [CH3] (methyl radical) + [CH2]CF | 3.935
C-C: [CH2]C (ethyl radical) + [CH2]F | 3.974
C-F: [CH2]CC + [F] (fluorine atom) | 4.913
C-H: [CH2]CCF + [H] (hydrogen atom) | 4.412
C-H: C[CH]CF + [H] (hydrogen atom) | 4.321
C-H: CC[CH]F + [H] (hydrogen atom) | 4.319

### CCCN

C-C: [CH3] (methyl radical) + [CH2]CN | 3.889
C-C: [CH2]C (ethyl radical) + [CH2]N | 3.533
C-N: [CH2]CC + [NH2] (amino radical) | 3.703
C-H: [CH2]CCN + [H] (hydrogen atom) | 4.396
C-H: C[CH]CN + [H] (hydrogen atom) | 4.299
C-H: CC[CH]N + [H] (hydrogen atom) | 4.002
N-H: CCC[NH] + [H] (hydrogen atom) | 4.309

### CCCNC(C)=O

C-C: [CH3] (methyl radical) + [CH2]CNC(C)=O | 3.914
C-C: [CH2]C (ethyl radical) + [CH2]NC(C)=O | 3.590
C-N: [CH2]CC + CC([NH])=O | 4.151
C-N: CCC[NH] + C[C]=O (acetyl radical) | 4.169
C-C: CCCN[C]=O + [CH3] (methyl radical) | 3.819
C-H: [CH2]CCNC(C)=O + [H] (hydrogen atom) | 4.397
C-H: C[CH]CNC(C)=O + [H] (hydrogen atom) | 4.303
C-H: CC[CH]NC(C)=O + [H] (hydrogen atom) | 4.050
N-H: CCC[N]C(C)=O + [H] (hydrogen atom) | 4.641
C-H: [CH2]C(=O)NCCC + [H] (hydrogen atom) | 4.269